# Enthalpies of homolysis of CCCC#CCO (computed, isolated molecules, 298.15 K, machine-learned potential, ±1.8 kJ/mol)

| bond | radicals formed | enthalpy of homolysis (kJ/mol) |
| --- | --- | --- |
| C-C | [CH3] + [CH2]CC#CCO | 379.2 |
| C-C | [CH2]C + [CH2]C#CCO | 326.4 |
| C-C | [CH2]CC + [C]#CCO | 523.1 |
| C-C | [C]#CCCC + [CH2]O | 498.2 |
| C-O | [CH2]C#CCCC + [OH] | 337.1 |
| C-H | [CH2]CCC#CCO + [H] | 425.4 |
| C-H | C[CH]CC#CCO + [H] | 418.6 |
| C-H | CC[CH]C#CCO + [H] | 371.2 |
| C-H | CCCC#C[CH]O + [H] | 349.6 |
| O-H | CCCC#CC[O] + [H] | 443.2 |